Geometry, computed (isolated molecules, Å, at the energy minimum):

12
C4H4FN3
H 1.63 0.14 0.34
F 1.42 1.61 2.52
C 0.45 1.16 1.77
C 0.14 -1.21 -1.80
N 0.72 0.42 0.67
H -0.14 -1.78 -2.67
N -0.81 1.35 1.96
C -0.79 -0.65 -1.02
C -0.52 0.14 0.16
H -1.84 -0.75 -1.25
H 1.20 -1.12 -1.59
N -1.44 0.68 0.92
SMILES: C=Cc1nnc(F)[nH]1

31
C11H9F5N4OS
S -2.45 1.41 -2.27
C -1.09 0.61 -1.60
C -0.54 1.29 -0.54
N 1.39 -2.15 1.78
C 1.76 1.68 0.28
F 1.40 0.01 -2.58
N -0.37 -1.30 0.76
C -2.27 2.70 -1.16
F 0.58 -1.83 -3.34
H -2.96 3.52 -1.19
N 0.56 0.86 0.21
C 1.98 2.25 1.67
H 0.03 -4.36 2.21
O -0.69 -0.62 -2.09
H 1.65 2.51 -0.41
C -1.81 -3.89 1.32
C 0.30 -0.58 -3.03
H 2.63 1.09 0.01
H -1.26 -1.22 0.32
N 1.71 -0.88 1.34
H -0.96 3.19 0.49
C 0.15 -2.39 1.42
F 3.10 3.01 1.64
H 2.09 1.49 2.44
C 0.65 -0.40 0.74
F 0.95 3.07 2.00
C -1.23 2.51 -0.30
H -2.42 -3.16 0.78
H -2.27 -4.83 1.54
F -0.08 0.07 -4.12
C -0.55 -3.63 1.68
SMILES: C=Cc1nnc(N(CC(F)F)c2ccsc2OC(F)(F)F)[nH]1

29
C9H13N5O2
H -1.36 -2.44 1.91
H 1.12 3.08 2.13
C 0.14 2.29 -0.28
H -1.77 -1.93 0.26
N 0.95 -2.24 0.51
N -0.44 -1.30 -1.94
H -1.77 -0.82 -3.48
H 1.73 -0.38 2.23
C -1.34 -1.61 1.21
N 0.32 1.23 0.54
H 1.10 4.90 1.77
O 1.89 -1.94 -0.22
N -0.51 1.00 -2.05
H 0.20 4.44 -0.47
C 0.41 3.64 0.23
C -0.25 -0.08 -1.34
C 0.72 -0.73 2.37
C 0.90 3.88 1.45
H -0.90 -2.35 -3.66
H 0.13 0.06 2.83
H 0.26 -1.98 -1.71
C -0.81 -1.31 -3.35
H -0.08 -0.80 -3.98
C 0.11 0.05 0.04
H -1.94 -0.79 1.61
N -0.32 2.21 -1.52
O 0.70 -3.37 0.87
C 0.09 -1.11 1.03
H 0.71 -1.61 3.01
SMILES: C=Cc1nnc(NC)c(C(C)(C)[N+](=O)[O-])n1

16
C4H7N5
H 0.80 -0.49 -0.56
N -1.16 0.84 1.54
N 0.16 0.07 -0.03
C -0.56 1.11 -0.51
C 1.15 -1.99 1.95
C 0.22 -1.07 2.21
N -1.36 1.59 0.40
H -0.85 0.25 -3.18
C -0.25 -0.07 1.27
H -0.26 -1.01 3.18
N -0.37 1.62 -1.78
H -1.15 2.22 -2.03
H 0.56 1.07 -3.43
N -0.02 0.63 -2.73
H 1.64 -2.06 1.00
H 1.44 -2.70 2.71
SMILES: C=Cc1nnc(NN)[nH]1